# Geometry (computed, gas phase, Å, at the energy minimum)

## CO/C(CB(O)O)=N/CCc1ccccc1, C11H16BNO3

Rotational constants (GHz): 0.651, 0.419, 0.348

32
CO/C(CB(O)O)=N/CCc1ccccc1 C11H16BNO3
H 1.655 3.129 -0.896
C 1.261 0.178 1.652
H -2.286 3.729 0.638
H -1.966 -0.605 1.194
C 0.431 2.001 0.406
C -0.217 -3.156 -1.112
H -2.028 -3.135 -2.266
H -2.182 1.964 0.892
H 1.857 0.504 2.508
H 0.279 -3.871 -1.753
H 1.773 0.988 -3.757
H -0.087 -0.027 -1.197
H 1.455 -2.972 0.219
C -1.513 -2.744 -1.401
H 1.319 -1.847 2.362
H -0.122 -0.945 2.835
O -0.510 2.936 0.142
H -3.151 -1.501 -0.785
O 0.383 0.203 -2.005
C 1.531 2.088 -0.602
N 0.267 1.195 1.371
C -1.659 2.914 0.984
B 1.259 1.237 -1.913
C 0.567 -1.137 2.012
H 1.948 -0.004 0.819
C -1.477 -1.318 0.544
H 2.477 1.765 -0.169
H -1.378 3.058 2.024
C -0.173 -1.723 0.843
O 1.981 1.566 -3.020
C -2.142 -1.824 -0.569
C 0.445 -2.647 -0.000

## CO/C(CB(O)O)=N\CCc1ccccc1, C11H16BNO3

Rotational constants (GHz): 0.806, 0.361, 0.337

32
CO/C(CB(O)O)=N\CCc1ccccc1 C11H16BNO3
C -2.765 -0.890 -1.481
C 1.229 2.018 -0.401
C -1.766 1.298 -1.634
C -0.376 -0.655 -1.703
O -0.372 0.928 1.428
H 2.110 2.648 -0.516
H 0.606 -1.104 -1.778
C 0.730 1.608 -1.794
H 0.340 -1.703 1.661
H 3.655 -3.148 1.962
H -1.717 -0.653 1.401
C -2.894 0.496 -1.511
H 0.512 2.514 -2.361
H -3.642 -1.517 -1.391
C -1.502 -1.463 -1.578
H -3.873 0.949 -1.444
C 0.803 0.309 1.165
H 1.050 -0.803 2.960
B 2.525 -1.637 1.553
N 1.624 0.834 0.344
H 1.533 1.079 -2.308
C -0.493 0.735 -1.730
H -2.261 0.882 2.101
C -1.429 0.189 2.031
O 2.795 -2.803 2.213
C 1.120 -0.968 1.881
H -1.392 -2.539 -1.565
H 0.458 2.592 0.113
H -1.872 2.375 -1.652
H -1.160 -0.160 3.026
O 3.409 -1.121 0.677
H 3.015 -0.288 0.332

## O[SiH2]CCc1ccccc1, C8H12OSi

Rotational constants (GHz): 1.921, 0.821, 0.726

22
O[SiH2]CCc1ccccc1 C8H12OSi
C -0.979 -1.699 1.455
H 0.844 -0.976 -2.029
H -0.864 -1.904 -0.680
Si -1.120 1.421 -1.754
H -1.738 0.272 -2.459
H 1.104 0.196 3.333
C 0.670 -0.263 2.456
H 1.179 1.926 -1.104
H 1.104 1.368 -2.763
C 1.208 -0.008 1.202
H -1.828 -2.360 1.546
H -1.589 0.895 0.371
C -0.430 -1.107 2.586
H -0.851 -1.305 3.562
H -1.454 2.666 -2.467
C 0.662 -0.589 0.055
C 0.734 1.166 -1.753
H 2.282 -0.282 -1.302
H 2.059 0.655 1.107
C 1.192 -0.234 -1.308
O -1.753 1.606 -0.252
C -0.432 -1.442 0.199

## O=C(O[C@H]1CC[C@H](Br)CCN1)c1cccc2c1CCCC2, C17H22BrNO2

Rotational constants (GHz): 0.779, 0.078, 0.075

43
O=C(O[C@H]1CC[C@H](Br)CCN1)c1cccc2c1CCCC2 C17H22BrNO2
H -4.282 2.760 0.847
H 4.058 -2.683 0.367
C -1.939 2.771 -3.368
N 1.318 -3.124 0.338
H 0.568 -3.502 -0.219
C 2.632 -1.111 0.849
C -1.096 0.849 -0.151
O 0.296 -1.010 0.226
H 2.913 -4.720 1.670
H 0.476 -4.295 1.826
O 1.031 0.544 -1.218
C 3.815 -2.018 1.196
C -3.464 3.497 -1.564
C -2.803 2.473 -0.669
C -1.641 1.787 -1.052
H -0.103 2.638 -2.256
H 1.766 -1.686 -1.048
H -1.274 -0.144 1.736
H -1.377 3.063 -4.255
C 0.179 0.141 -0.459
H 3.271 -2.156 3.263
H -1.771 4.614 -2.286
H 2.177 -0.739 1.770
H -4.364 3.050 -1.997
H -3.327 1.084 2.395
C 1.186 -3.472 1.750
H -0.671 1.108 -2.834
H -3.802 4.333 -0.949
C 2.519 -3.942 2.325
C -1.710 0.589 1.074
C 1.542 -1.765 0.013
H 4.689 -1.395 1.380
H 2.976 -0.236 0.301
H 2.359 -4.385 3.309
C -2.563 3.978 -2.689
C -3.390 2.212 0.570
H -3.136 4.580 -3.394
C -2.858 1.275 1.440
H 0.772 -2.646 2.338
C -1.010 2.048 -2.403
Br 5.228 -3.628 3.073
C 3.544 -2.831 2.453
H -2.733 2.095 -3.698

## COC=C=CO, C4H6O2

Rotational constants (GHz): 9.136, 1.821, 1.639

12
COC=C=CO C4H6O2
H 0.921 1.742 0.055
H 0.032 -0.975 -2.156
H 1.407 -1.615 1.516
C 0.233 -0.869 -0.064
H -0.834 1.579 0.251
C -0.039 1.822 -0.456
O -0.083 0.949 -1.573
O -0.553 -1.901 1.935
C 0.426 -1.446 1.095
C 0.068 -0.363 -1.266
H -1.401 -1.746 1.509
H -0.176 2.824 -0.846

## O[C@H]1C=CCC[C@H]1C(F)(F)F, C7H9F3O

Rotational constants (GHz): 1.866, 0.872, 0.723

20
O[C@H]1C=CCC[C@H]1C(F)(F)F C7H9F3O
H -0.267 1.987 0.976
H -1.432 0.971 0.127
H 1.425 0.093 0.667
H 0.721 -2.057 -0.036
C 0.253 -0.799 -1.680
C -0.371 1.195 0.235
H 1.188 2.094 -0.957
O -1.305 -1.692 -0.167
C 0.343 -0.070 0.692
F 0.519 -1.610 2.474
H 0.509 0.710 -3.097
C 0.039 -1.233 -0.260
H 0.316 -1.589 -2.416
F -1.275 -0.424 2.400
F 0.588 0.489 2.964
H -0.424 2.401 -1.553
C 0.207 1.633 -1.104
C 0.036 -0.402 2.131
H -1.410 -2.177 0.655
C 0.339 0.479 -2.053